## Geometry (computed, isolated molecules, Å, at the energy minimum)

### FC/N=C\C=C/Oc1ccccc1, C10H10FNO

23
C10H10FNO
C 0.908 -0.378 0.175
H -1.365 0.283 -2.791
H 0.726 -4.118 3.671
C 0.012 -2.410 1.193
C -0.543 3.448 -0.735
H -1.984 2.530 -3.657
C 1.058 -4.019 2.639
C -1.486 2.438 -2.703
H -0.315 4.325 -0.146
C -0.203 2.190 -0.243
C 1.074 -1.427 0.991
C -1.145 1.179 -2.229
C -1.181 3.577 -1.961
H -0.915 -2.183 0.674
F 2.252 -3.292 2.676
C -0.499 1.067 -1.004
H 1.678 0.369 0.026
H 1.307 -5.000 2.235
H 2.021 -1.526 1.490
O -0.216 -0.210 -0.572
H 0.264 2.086 0.726
H -1.444 4.555 -2.336
N -0.005 -3.485 1.880

Rotational constants (GHz): 3.079, 0.272, 0.258

### FC/N=C\C=C\Oc1ccccc1, C10H10FNO

23
C10H10FNO
H 0.969 -0.081 -4.936
H -1.316 -1.638 5.234
O -0.151 -0.664 -0.633
C -0.520 0.002 0.487
H -1.311 1.220 2.556
H -0.521 1.085 0.417
H -2.991 -1.654 4.626
C 1.986 1.273 -3.615
C 1.104 0.237 -3.913
C 2.157 1.670 -2.295
N -1.785 -0.193 3.876
H 2.849 2.463 -2.052
C -0.910 -0.651 1.587
C 0.565 0.024 -1.588
C 0.389 -0.389 -2.903
C -1.946 -1.512 4.355
F -1.619 -2.552 3.481
H -0.305 -1.190 -3.112
H 1.617 1.329 -0.241
H 2.537 1.762 -4.405
C -1.357 0.144 2.723
C 1.454 1.042 -1.269
H -0.893 -1.727 1.620

Rotational constants (GHz): 2.950, 0.263, 0.248

### CS[C@@H]1C(=O)N[C@@H]1CCl, C5H8ClNOS

17
C5H8ClNOS
C -0.411 0.968 0.931
H -0.607 1.927 -0.992
N -1.644 0.196 0.813
C -0.347 2.178 0.032
H -0.177 1.253 1.956
C -1.057 -0.952 0.362
H 0.634 2.644 0.066
H 2.138 -2.030 -2.246
O -1.486 -2.024 0.029
H 0.961 -0.759 1.238
S 1.258 -0.182 -1.080
Cl -1.532 3.390 0.596
H 2.243 -2.303 -0.497
H 0.682 -2.501 -1.339
H -2.606 0.447 0.972
C 0.343 -0.313 0.460
C 1.609 -1.937 -1.301

Rotational constants (GHz): 2.074, 0.691, 0.550

### Cc1n[nH]c(C#N)c1OC(F)(F)F, C6H4F3N3O

17
C6H4F3N3O
F 0.299 -0.615 3.361
F 0.936 0.998 2.084
C 0.865 -2.515 -0.847
C -1.230 2.037 -0.163
N 0.239 -0.540 -2.132
O -0.391 -0.621 1.319
C 0.331 -1.207 -0.958
F 1.754 -0.964 1.811
N -0.316 0.671 -2.003
C -0.200 -0.350 -0.015
H -0.510 2.630 0.399
H -2.046 1.779 0.509
C -0.593 0.808 -0.707
H 0.527 -0.864 -3.037
C 0.648 -0.301 2.133
N 1.302 -3.585 -0.775
H -1.617 2.637 -0.981

Rotational constants (GHz): 1.030, 0.785, 0.492

### SC1(/N=C/c2cc3c(cn2)[C@@H]2CCCC[C@@H]2NC3)CCCC1, C18H25N3S

47
C18H25N3S
H -0.882 1.095 0.458
C -0.361 -3.463 1.973
H -2.359 -0.932 1.086
C -0.121 0.348 0.272
C 0.663 -3.313 0.845
H -0.620 -3.809 -0.800
H 0.041 -2.955 2.865
C 1.867 -1.398 -0.275
H 1.086 -4.093 -1.116
C -0.714 4.729 -2.094
N 0.341 2.979 -0.767
C -0.038 6.647 -0.723
H 1.381 5.409 0.437
H -1.385 -4.988 3.085
H -0.680 4.322 -3.104
H -1.584 4.305 -1.589
C 0.507 4.327 -1.259
H 2.159 2.252 -1.469
H -1.091 -6.812 1.407
H -0.148 -6.243 -0.838
C 0.761 -1.868 0.434
N 2.013 -0.148 -0.707
S 2.061 4.716 -2.159
C -1.463 -1.375 1.520
C 1.019 0.710 -0.436
C 0.304 -4.191 -0.361
H -2.355 -3.085 2.154
H -1.347 -0.958 2.533
C -0.604 -4.926 2.323
H -0.211 6.678 -2.894
C -0.747 6.260 -2.044
H 0.308 -5.321 2.777
H -1.918 -5.434 0.695
H 1.056 -6.049 0.426
N -1.599 -2.823 1.534
C 0.434 5.327 -0.096
H 1.638 -3.636 1.228
C -0.965 -5.771 1.107
H 2.682 -2.076 -0.500
H 0.808 7.300 -0.926
C 0.114 -5.648 0.038
C 1.219 2.079 -0.945
H -0.703 7.180 -0.046
H -1.769 6.631 -2.086
C -0.261 -0.960 0.716
H 1.769 4.046 -3.281
H -0.308 4.934 0.600

Rotational constants (GHz): 0.849, 0.091, 0.086

### SC1(/N=C\c2cc3c(cn2)[C@@H]2CCCC[C@@H]2NC3)CCCC1, C18H25N3S

47
C18H25N3S
C 2.127 -1.236 -1.223
N 2.056 -0.255 -3.505
H 5.295 -0.066 -0.396
H 0.104 -0.663 -4.084
H 4.780 0.078 -2.819
C 0.733 -0.705 -1.017
C 0.632 0.036 -3.428
C 4.586 -0.762 -0.846
C -3.260 0.081 4.324
H 1.738 -2.237 -3.082
H 4.000 -1.940 -4.047
H 2.960 -0.207 0.479
H 2.579 0.542 -3.166
C 3.159 -0.292 -0.590
C -4.101 2.012 3.086
C -1.761 0.296 -0.482
H 4.739 -1.731 -0.361
C 4.847 -0.904 -2.341
C 3.841 -1.861 -2.972
H -4.664 1.574 5.141
H -2.255 -0.008 4.731
H -2.436 -0.823 2.480
H 5.860 -1.264 -2.519
C 0.037 -0.073 -2.044
H -3.018 2.150 4.961
H -3.688 0.978 -1.152
H 3.989 -2.856 -2.542
C -3.784 1.528 4.502
C 0.101 -0.812 0.224
C -3.245 -0.181 2.812
N -1.105 -0.333 0.504
H -4.011 3.088 2.947
N -3.711 1.234 0.822
C -3.169 1.213 2.168
C -3.111 0.858 -0.235
H -1.817 0.907 -2.537
H 3.025 0.714 -1.002
H -3.887 -0.646 4.839
C -1.235 0.418 -1.764
H 0.608 -1.323 1.037
H -4.190 -0.620 2.486
S -1.457 1.891 2.308
H -1.837 3.086 2.775
H 2.210 -2.206 -0.720
H -5.115 1.727 2.799
H 0.453 1.034 -3.829
C 2.399 -1.442 -2.721

Rotational constants (GHz): 0.694, 0.120, 0.110